Isomers (computed, isolated molecules, 298.15 K)

C7H7NS (±0.8 kJ/mol)

isomer: enthalpy above the lowest of these (kJ/mol)
S/C=C/c1ccncc1: 0
S/C=C\c1ccncc1: 4

C6H9F (±1.4 kJ/mol)

C=C(C)/C=C/CF: 0
CC/C=C/C=C\F: 3
C=C/C=C/CCF: 8
C=CCC/C=C\F: 27
C=CC/C=C/CF: 30
F/C=C\C1CCC1: 42
F/C=C\CC1CC1: 52
FC/C=C/C1CC1: 55
C#CC[C@@H](C)CF: 64
CCC=C=CCF: 68
CCCC#CCF: 75
CC(C)C=C=CF: 77

C10H10FNO2 (±1 kJ/mol)

Nc1ccc([C@@H]2COC(=O)[C@H]2F)cc1: 0
Nc1ccc([C@@H]2COC(=O)[C@@H]2F)cc1: 3

C8H16ClN (±0.8 kJ/mol)

CN(C)[C@H]1CC[C@H](Cl)CC1: 0
CN(C)[C@H]1CC[C@@H](Cl)CC1: 2

C17H21FN2O2 (±1.3 kJ/mol)

C[C@@H]1C[C@@H]2CC[C@]2(NC(=O)[C@H]2CCc3nc(O)ccc32)[C@@H]1F: 0
C[C@@H]1C[C@@H]2CC[C@@]2(NC(=O)[C@H]2CCc3nc(O)ccc32)[C@H]1F: 82
C[C@@H]1C[C@@H]2CC[C@@]2(NC(=O)[C@H]2CCc3nc(O)ccc32)[C@@H]1F: 90
C[C@@H]1C[C@@H]2CC[C@@]2(NC(=O)[C@@H]2CCc3nc(O)ccc32)[C@@H]1F: 94

C10H9BClNO2S (±3 kJ/mol)

CSc1cc2nc(Cl)ccc2cc1B(O)O: 0
Cc1cc2c(S)c(Cl)cnc2cc1B(O)O: 6

C10H9NO3S (±1 kJ/mol)

O=C1NC(=O)[C@@H](c2cccs2)[C@@H]1[C@@H]1CO1: 0
O=C1NC(=O)[C@@H](c2cccs2)[C@@H]1[C@H]1CO1: 4
O=C1NC(=O)[C@@H](c2cccs2)[C@H]1[C@@H]1CO1: 6
O=C1NC(=O)[C@@H](c2cccs2)[C@H]1[C@H]1CO1: 10

C16H15F (±1.1 kJ/mol)

Fc1ccc([C@@H]2C[C@H]2Cc2ccccc2)cc1: 0
Fc1ccc([C@@H]2C[C@@H]2Cc2ccccc2)cc1: 1